## Tautomers (calculated, gas phase, 298.15 K, from a machine-learned potential, ±0.02 eV)

tautomer A: tautomer B; ΔH (A to B) (eV); ΔG (A to B) (eV)
- CSCCCC=C(O)OO: CSCCCCC(=O)OO; -0.985; -1.003